Computed positions (Å), relaxed positions (Å), forces (eV/Å, ±0.009) and work on the way back, half of force times distance (eV), distorted molecules. Atoms in the order of the SMILES, hydrogens last

## C=C[C@@H](CC(C)=O)O/C=C/[Si](C)(C)C

atom	x (Å)	y (Å)	z (Å)	x0 (Å)	y0 (Å)	z0 (Å)	Fx (eV/Å)	Fy (eV/Å)	Fz (eV/Å)	work (eV)
C1	2.537	-1.854	-1.879	2.593	-1.867	-1.864	5.271	-2.842	0.779	0.172
C2	1.255	-1.818	-2.008	1.272	-1.775	-1.992	-0.113	3.666	-0.063	0.077
C3	0.621	-0.471	-2.122	0.550	-0.476	-2.155	-2.522	0.472	-3.000	0.138
C4	-0.215	-0.359	-3.515	-0.191	-0.377	-3.477	-0.032	-1.766	1.745	0.049
C5	-0.868	0.985	-3.641	-0.843	0.992	-3.589	1.926	-2.239	1.041	0.043
C6	-2.258	1.028	-3.637	-2.342	1.041	-3.629	-5.932	2.144	-1.711	0.256
O7	-0.172	1.926	-3.570	-0.154	1.988	-3.619	2.296	3.539	-0.190	0.135
O8	-0.440	-0.352	-1.202	-0.461	-0.332	-1.147	0.518	0.519	1.834	0.050
C9	0.046	-0.062	0.067	0.015	-0.076	0.105	-3.044	-0.216	1.581	0.079
C10	-0.798	-0.061	1.174	-0.768	-0.075	1.186	5.759	1.057	-0.531	0.076
Si11	-0.098	0.328	2.920	-0.122	0.311	2.878	0.330	-1.148	-1.720	0.042
C12	-1.035	1.741	3.565	-1.057	1.760	3.595	0.753	1.208	1.587	0.027
C13	1.754	0.747	2.744	1.699	0.724	2.772	-1.824	-0.690	1.764	0.083
C14	-0.405	-1.199	4.010	-0.364	-1.172	3.991	2.988	1.266	0.670	0.072
H15	3.242	-0.949	-1.849	3.218	-0.984	-1.868	-1.312	-1.489	-0.153	0.043
H16	3.064	-2.964	-1.745	3.084	-2.823	-1.757	-1.172	3.170	-0.369	0.214
H17	0.644	-2.630	-1.936	0.650	-2.664	-1.978	-1.565	-2.064	-0.022	0.031
H18	1.255	0.440	-2.104	1.252	0.360	-2.083	0.119	-0.852	0.196	0.036
H19	0.478	-0.525	-4.296	0.525	-0.482	-4.292	0.639	-0.075	-1.008	0.011
H20	-0.971	-1.185	-3.513	-0.925	-1.180	-3.543	0.678	0.548	0.007	0.017
H21	-2.655	0.443	-4.495	-2.711	0.442	-4.462	0.100	0.006	0.631	0.008
H22	-2.807	2.081	-3.748	-2.684	2.066	-3.721	1.807	-1.936	0.209	0.128
H23	-2.668	0.629	-2.729	-2.727	0.592	-2.712	-0.026	-0.600	0.418	0.015
H24	1.081	0.220	0.090	1.078	0.141	0.145	0.361	-0.052	0.151	0.006
H25	-1.776	-0.254	1.058	-1.815	-0.316	1.028	-3.374	-0.859	-0.650	0.102
H26	-2.065	1.545	3.632	-2.126	1.547	3.648	-1.476	-0.437	-0.069	0.044
H27	-0.751	2.022	4.606	-0.715	1.989	4.606	0.050	-0.255	-0.573	0.005
H28	-0.933	2.645	2.986	-0.927	2.653	2.983	0.181	0.214	-0.380	0.002
H29	2.089	0.959	3.762	2.090	0.950	3.765	0.296	-0.051	-0.143	0.000
H30	2.234	-0.119	2.366	2.279	-0.107	2.370	0.775	-0.664	-0.386	0.013
H31	1.903	1.597	2.149	1.875	1.598	2.142	0.288	1.096	-0.920	0.000
H32	0.158	-2.075	3.678	0.190	-2.034	3.618	0.051	0.181	-0.094	0.007
H33	-1.412	-1.460	3.989	-1.416	-1.452	4.047	-1.813	-0.297	0.436	0.015
H34	0.011	-0.924	5.039	-0.021	-0.963	5.006	-0.985	-0.553	-1.068	0.044

Sum of the work: 2.041 eV. Energy above the relaxed shape: 2.083 eV

## O=C(C[C@@H](O)CC1CC1)OO

atom	x (Å)	y (Å)	z (Å)	x0 (Å)	y0 (Å)	z0 (Å)	Fx (eV/Å)	Fy (eV/Å)	Fz (eV/Å)	work (eV)
O1	-2.600	0.538	-1.695	-2.722	0.505	-1.715	-2.138	2.819	-1.884	0.103
C2	-2.318	-0.360	-1.008	-2.287	-0.417	-1.060	1.688	-3.747	0.282	0.126
C3	-0.936	-0.545	-0.412	-0.949	-0.489	-0.390	0.480	0.577	-0.999	0.002
C4	0.127	0.485	-1.063	0.063	0.434	-1.066	-2.083	-0.637	-2.026	0.086
O5	-0.340	1.864	-0.928	-0.325	1.789	-0.936	0.521	-1.630	-0.347	0.066
C6	1.462	0.502	-0.449	1.450	0.304	-0.458	-0.303	-8.381	-0.476	0.834
C7	1.492	0.489	0.980	1.504	0.641	1.008	-1.977	9.732	-0.554	0.720
C8	2.595	0.145	1.775	2.685	0.189	1.815	9.632	0.447	2.211	0.487
C9	1.373	-0.445	2.039	1.338	-0.442	2.038	-4.798	-5.024	1.527	0.076
O10	-3.100	-1.473	-0.826	-3.003	-1.530	-0.846	4.520	-0.779	2.718	0.214
O11	-4.340	-1.506	-1.320	-4.302	-1.429	-1.457	-2.406	-1.429	0.025	-0.102
H12	-1.135	-0.243	0.569	-1.081	-0.187	0.650	0.326	0.467	1.971	0.102
H13	-0.607	-1.598	-0.370	-0.609	-1.524	-0.393	-0.160	0.581	-0.329	0.025
H14	0.263	0.104	-2.202	0.121	0.165	-2.127	-0.541	1.306	2.238	0.162
H15	-1.220	1.847	-1.296	-1.187	1.877	-1.354	-0.452	0.256	-0.244	0.003
H16	2.128	0.935	-1.109	2.108	0.973	-1.015	1.702	1.663	-0.348	-0.002
H17	1.836	-0.789	-0.547	1.816	-0.715	-0.614	-0.776	2.921	-0.588	0.136
H18	1.048	1.720	1.210	1.096	1.609	1.263	1.133	-3.515	0.153	0.226
H19	3.077	0.814	2.608	3.066	0.851	2.576	-1.110	-0.957	-1.947	0.020
H20	3.529	-0.555	1.335	3.434	-0.402	1.309	-2.784	1.827	0.912	0.260
H21	1.299	-1.505	1.604	1.202	-1.455	1.683	-0.306	1.273	1.311	0.098
H22	0.756	-0.157	2.948	0.813	-0.209	2.951	0.849	-0.779	-1.367	0.042
H23	-4.301	-0.712	-1.769	-4.231	-0.540	-1.865	-1.016	3.005	-2.240	0.330

Sum of the work: 4.015 eV. Energy above the relaxed shape: 4.467 eV

## CS(=O)(=O)C[C@@](N)(O)C=O

atom	x (Å)	y (Å)	z (Å)	x0 (Å)	y0 (Å)	z0 (Å)	Fx (eV/Å)	Fy (eV/Å)	Fz (eV/Å)	work (eV)
C1	0.743	2.137	-0.838	0.782	2.171	-0.792	1.774	-0.434	2.277	0.080
S2	0.641	0.627	-1.644	0.655	0.601	-1.580	3.769	-3.922	8.004	0.333
O3	0.153	0.764	-2.876	0.138	0.804	-2.900	-2.685	1.485	-8.449	0.151
O4	1.866	-0.166	-1.418	1.901	-0.092	-1.402	-1.406	1.686	-0.428	0.034
C5	-0.632	-0.204	-0.777	-0.615	-0.289	-0.691	2.230	-4.469	1.915	0.291
C6	-0.251	-0.737	0.727	-0.279	-0.732	0.734	-0.665	0.795	-0.978	0.008
N7	0.784	-1.691	0.741	0.765	-1.717	0.720	-0.020	1.804	-9.421	0.076
O8	0.009	0.373	1.554	-0.023	0.397	1.540	1.870	0.176	-2.129	-0.013
C9	-1.488	-1.473	1.254	-1.516	-1.441	1.287	-1.233	3.458	2.710	0.117
O10	-2.140	-0.999	2.219	-2.090	-1.041	2.269	1.706	-1.488	-2.358	0.015
H11	-0.177	2.666	-0.871	-0.175	2.678	-0.856	-0.715	0.365	-0.007	0.001
H12	1.514	2.620	-1.384	1.534	2.708	-1.366	0.617	0.880	-0.497	0.040
H13	1.142	1.953	0.224	1.090	2.030	0.238	-0.917	0.306	-1.584	0.025
H14	-1.449	0.402	-0.672	-1.495	0.353	-0.694	-2.226	1.413	-0.052	0.017
H15	-0.812	-1.185	-1.340	-0.800	-1.152	-1.332	0.015	1.646	0.323	0.029
H16	1.046	-1.862	1.570	1.086	-1.894	1.662	2.431	-1.606	7.672	0.427
H17	1.623	-1.366	0.141	1.548	-1.403	0.160	-1.910	-0.699	1.284	0.097
H18	-0.625	0.342	2.211	-0.676	0.372	2.254	-2.178	0.080	2.338	0.107
H19	-1.790	-2.324	0.720	-1.826	-2.349	0.749	-0.460	-1.479	-0.618	0.018

Sum of the work: 1.854 eV. Energy above the relaxed shape: 1.747 eV